# Bonds broken and formed, calculated (isolated molecules, 298.15 K, bond dissociation enthalpies in kJ/mol, ±2 kJ/mol)

OCc1cc(C(F)(F)F)n[nH]1 + ammonia (N) → NCc1cc(C(F)(F)F)n[nH]1 + water (O): ΔH -20 kJ/mol
  broken: C-O in OCc1cc(C(F)(F)F)n[nH]1 342, N-H in ammonia (N) 449
  formed: C-N in NCc1cc(C(F)(F)F)n[nH]1 315, O-H in water (O) 496